# Conformers of FC(F)[C@H]1C[C@@H]2OCCC[C@H]2CN1 (computed, gas phase, atoms numbered as in the SMILES, hydrogens last, ±0.004 eV)

{"conformer": "1", "shape": "F1-C2-C4-C5 62°", "relative_energy_ev": 0.000}
{"conformer": "2", "shape": "F1-C2-C4-C5 -63°", "relative_energy_ev": 0.071}
{"conformer": "3", "shape": "F1-C2-C4-C5 -57°", "relative_energy_ev": 0.117}
{"conformer": "4", "shape": "F1-C2-C4-C5 -60°", "relative_energy_ev": 0.334}